**Calculated bond strengths (isolated molecules, 298.15 K, ±0.5 kcal/mol)**

CCC(C)CC(F)(F)F:

bond	radicals formed	bond dissociation enthalpy (kcal/mol)
C-C	methyl radical, [CH3] + [CH2]C(C)CC(F)(F)F	89.4
C-C	ethyl radical, [CH2]C + C[CH]CC(F)(F)F	86.3
C-C	CC[CH]CC(F)(F)F + methyl radical, [CH3]	87.6
C-C	C[CH]CC + [CH2]C(F)(F)F	90.2
C-C	[CH2]C(C)CC + F[C](F)F	100.7
C-F	CCC(C)C[C](F)F + fluorine atom, [F]	126.6
C-H	[CH2]CC(C)CC(F)(F)F + hydrogen atom, [H]	100.7
C-H	C[CH]C(C)CC(F)(F)F + hydrogen atom, [H]	98.9
C-H	CC[C](C)CC(F)(F)F + hydrogen atom, [H]	96.1
C-H	[CH2]C(CC)CC(F)(F)F + hydrogen atom, [H]	101.8
C-H	CCC(C)[CH]C(F)(F)F + hydrogen atom, [H]	100.9

CCC(C)CC1CC1:

bond	radicals formed	bond dissociation enthalpy (kcal/mol)
C-C	methyl radical, [CH3] + [CH2]C(C)CC1CC1	89.1
C-C	ethyl radical, [CH2]C + C[CH]CC1CC1	86.6
C-C	CC[CH]CC1CC1 + methyl radical, [CH3]	88.1
C-C	C[CH]CC + [CH2]C1CC1	84.2
C-C	[CH2]C(C)CC + [CH]1CC1	98.0
C-H	[CH2]CC(C)CC1CC1 + hydrogen atom, [H]	100.7
C-H	C[CH]C(C)CC1CC1 + hydrogen atom, [H]	98.3
C-H	CC[C](C)CC1CC1 + hydrogen atom, [H]	96.9
C-H	[CH2]C(CC)CC1CC1 + hydrogen atom, [H]	101.3
C-H	CCC(C)[CH]C1CC1 + hydrogen atom, [H]	96.5
C-H	CCC(C)C[C]1CC1 + hydrogen atom, [H]	105.6
C-H	CCC(C)CC1[CH]C1 + hydrogen atom, [H]	108.7